## Vibrations, computed (gas phase, harmonic)

### COCCCCCC(=O)OC, C8H16O3

Harmonic vibrations (cm^-1): 19, 25, 70, 83, 89, 100, 152, 173, 193, 209, 244, 289, 300, 341, 390, 484, 553, 587, 704, 733, 793, 879, 889, 922, 992, 996, 1034, 1082, 1097, 1125, 1139, 1168, 1180, 1186, 1187, 1209, 1225, 1237, 1256, 1292, 1306, 1331, 1341, 1388, 1399, 1423, 1432, 1468, 1480, 1481, 1482, 1493, 1497, 1500, 1508, 1510, 1514, 1534, 1796, 2980, 2994, 3011, 3028, 3038, 3042, 3048, 3050, 3065, 3072, 3082, 3088, 3104, 3140, 3146, 3178
Zero-point energy: 625.5 kJ/mol
Entropy at 298.15 K (vibrations below 60 cm^-1 counted as 60): 489.0 J/(mol K)
Rotational constants (GHz): 2.307, 0.360, 0.338

### C=C[C@H](N=C=O)C(C)(C)C, C8H13NO

Harmonic vibrations (cm^-1): 17, 49, 91, 108, 217, 243, 248, 264, 284, 318, 338, 353, 400, 414, 456, 538, 589, 645, 702, 788, 872, 946, 950, 953, 959, 964, 988, 1020, 1043, 1060, 1168, 1233, 1266, 1284, 1318, 1340, 1350, 1403, 1405, 1432, 1454, 1464, 1487, 1492, 1494, 1512, 1513, 1526, 1694, 2314, 3029, 3031, 3036, 3056, 3101, 3105, 3110, 3114, 3121, 3125, 3144, 3155, 3239
Zero-point energy: 516.4 kJ/mol
Entropy at 298.15 K (vibrations below 60 cm^-1 counted as 60): 438.4 J/(mol K)
Rotational constants (GHz): 1.615, 1.078, 0.790

### CC(=O)N[C@H](N)[C@@](C)(CN)[C@H]1CCSC[C@H]1C(C)C, C14H29N3OS

Harmonic vibrations (cm^-1): 28, 42, 44, 60, 73, 83, 108, 126, 140, 156, 172, 192, 204, 219, 224, 246, 257, 284, 295, 309, 318, 332, 351, 359, 382, 388, 395, 415, 428, 448, 456, 499, 514, 544, 566, 604, 638, 671, 675, 713, 724, 767, 796, 829, 866, 884, 894, 905, 925, 939, 951, 975, 979, 987, 1000, 1007, 1018, 1028, 1040, 1058, 1061, 1096, 1105, 1114, 1126, 1131, 1135, 1151, 1195, 1203, 1206, 1229, 1242, 1252, 1260, 1275, 1298, 1312, 1318, 1335, 1343, 1358, 1368, 1382, 1392, 1406, 1407, 1409, 1414, 1416, 1424, 1437, 1458, 1473, 1478, 1484, 1492, 1494, 1495, 1501, 1508, 1514, 1515, 1525, 1534, 1540, 1658, 1663, 1732, 3008, 3016, 3023, 3025, 3032, 3033, 3035, 3043, 3049, 3053, 3061, 3084, 3090, 3094, 3099, 3104, 3106, 3108, 3118, 3120, 3131, 3139, 3155, 3183, 3497, 3500, 3575, 3586, 3623
Zero-point energy: 1136.9 kJ/mol
Entropy at 298.15 K (vibrations below 60 cm^-1 counted as 60): 636.0 J/(mol K)
Rotational constants (GHz): 0.537, 0.215, 0.187

### COc1nnc(N(C#CP(C)C)S(=O)(=O)c2ccn[nH]2)s1, C10H12N5O3PS2

Harmonic vibrations (cm^-1): 6, 21, 24, 28, 57, 69, 75, 82, 116, 119, 139, 163, 167, 194, 200, 209, 216, 249, 257, 290, 308, 310, 336, 355, 404, 413, 425, 428, 464, 466, 554, 586, 599, 618, 626, 643, 659, 684, 727, 728, 747, 769, 774, 821, 835, 869, 897, 900, 928, 935, 974, 1006, 1022, 1052, 1122, 1133, 1184, 1201, 1218, 1234, 1248, 1296, 1308, 1317, 1324, 1332, 1346, 1441, 1454, 1462, 1464, 1469, 1475, 1481, 1481, 1494, 1508, 1535, 1563, 1583, 2237, 3036, 3039, 3066, 3128, 3128, 3139, 3140, 3152, 3190, 3263, 3288, 3524
Zero-point energy: 607.4 kJ/mol
Entropy at 298.15 K (vibrations below 60 cm^-1 counted as 60): 657.6 J/(mol K)
Rotational constants (GHz): 0.252, 0.191, 0.128

### C[C@H](Cc1ccc[nH]1)C[C@H]1CCSC1, C12H19NS

Harmonic vibrations (cm^-1): 22, 30, 48, 85, 101, 118, 123, 199, 216, 254, 299, 333, 357, 381, 437, 444, 474, 494, 564, 627, 656, 703, 716, 742, 761, 801, 832, 846, 858, 874, 896, 903, 907, 914, 958, 982, 993, 1022, 1045, 1061, 1079, 1091, 1109, 1115, 1126, 1141, 1164, 1190, 1205, 1235, 1247, 1257, 1288, 1296, 1302, 1314, 1324, 1348, 1368, 1376, 1389, 1407, 1416, 1443, 1470, 1482, 1484, 1488, 1496, 1506, 1506, 1510, 1516, 1623, 3000, 3010, 3017, 3024, 3028, 3036, 3043, 3059, 3064, 3072, 3090, 3100, 3110, 3113, 3125, 3242, 3256, 3275, 3683
Zero-point energy: 764.0 kJ/mol
Entropy at 298.15 K (vibrations below 60 cm^-1 counted as 60): 503.8 J/(mol K)
Rotational constants (GHz): 0.987, 0.301, 0.270

### C[C@H](Cc1ccc[nH]1)C[C@@H]1CCSC1, C12H19NS

Harmonic vibrations (cm^-1): 20, 36, 47, 103, 106, 118, 131, 200, 260, 264, 288, 312, 354, 420, 436, 481, 487, 514, 556, 628, 644, 703, 712, 738, 762, 800, 827, 840, 856, 873, 892, 898, 903, 934, 959, 978, 994, 1026, 1048, 1058, 1076, 1083, 1100, 1117, 1120, 1140, 1161, 1178, 1214, 1239, 1239, 1261, 1276, 1299, 1305, 1314, 1334, 1345, 1372, 1376, 1388, 1411, 1413, 1445, 1474, 1481, 1485, 1489, 1496, 1506, 1506, 1509, 1514, 1617, 3010, 3016, 3024, 3026, 3031, 3036, 3046, 3061, 3063, 3088, 3090, 3098, 3109, 3110, 3124, 3240, 3256, 3276, 3683
Zero-point energy: 764.9 kJ/mol
Entropy at 298.15 K (vibrations below 60 cm^-1 counted as 60): 498.4 J/(mol K)
Rotational constants (GHz): 1.168, 0.305, 0.270